Computed acidities (isolated molecules, 298.15 K, machine-learned potential, ±0.02 eV):

**C=CC1CCCC(C)N1**

ion formed,atom,deprotonation enthalpy (eV)
C=CC1CCCC(C)[N-]1,N,16.701

**FC(F)c1nn[nH]n1**

ion formed,atom,deprotonation enthalpy (eV)
FC(F)c1nn[n-]n1,N,13.927

**CCc1ccncc1S**

ion formed,atom,deprotonation enthalpy (eV)
CCc1ccncc1[S-],S,14.464

**C=CCNC(=O)CCN**

ion formed,atom,deprotonation enthalpy (eV)
C=CC[N-]C(=O)CCN,N,15.398
C=CCNC(=O)[CH-]CN,C,16.082